**Proton affinities of COC(=O)C=CB(O)O, calculated (gas phase, 298.15 K, from a machine-learned potential, ±2 kJ/mol)**

| ion formed | atom | proton affinity (kJ/mol) |
| --- | --- | --- |
| COC(=[OH+])C=CB(O)O | O | 866 |
| C[OH+]C(=O)C=CB(O)O | O | 788 |